Calculated positions (Å) and forces (eV/Å, ±0.009), one bond to hydrogen stretched or pressed. Atoms in the order of the SMILES, hydrogens last

molecule                        bond     relaxed length (Å)  length (Å)  force on H, away from its neighbour (eV/Å)  energy above the relaxed shape (eV)
CP(C)/C=C/C=C/C=C/[N+](=O)[O-]  C3–H18   1.090               1.003       3.687                                       0.147
O=CN(CCC(=O)O)Cc1ccccc1         C13–H26  1.081               1.189       -2.788                                      0.167

CP(C)/C=C/C=C/C=C/[N+](=O)[O-]

atom x y z Fx Fy Fz
C1 -1.682 1.428 3.604 -0.006 0.007 -0.016
P2 -0.221 1.936 2.611 0.011 -0.024 -0.058
C3 -0.834 3.575 2.045 0.076 -2.154 -2.734
C4 -0.557 0.978 1.108 -0.016 0.005 0.024
C5 0.380 0.215 0.520 0.026 -0.031 -0.021
C6 0.148 -0.557 -0.681 -0.002 0.004 0.007
C7 1.090 -1.325 -1.264 0.022 -0.007 0.001
C8 0.834 -2.082 -2.463 0.015 -0.003 -0.018
C9 1.763 -2.841 -3.054 -0.020 0.005 0.012
N10 1.455 -3.580 -4.261 -0.014 0.015 0.010
O11 2.370 -4.251 -4.724 0.000 -0.005 -0.007
O12 0.332 -3.499 -4.740 0.017 -0.008 0.003
H13 -1.747 2.061 4.489 -0.001 0.004 0.017
H14 -1.564 0.397 3.930 0.003 -0.006 0.005
H15 -2.610 1.521 3.038 -0.010 -0.003 -0.001
H16 -1.831 3.508 1.606 0.028 -0.042 -0.050
H17 -0.147 3.990 1.310 0.005 -0.052 -0.065
H18 -0.866 4.199 2.830 -0.118 2.282 2.894
H19 -1.552 1.022 0.665 0.005 0.007 0.001
H20 1.373 0.164 0.956 0.002 0.003 0.009
H21 -0.841 -0.505 -1.124 -0.013 0.000 -0.005
H22 2.081 -1.383 -0.827 -0.013 0.004 -0.005
H23 -0.150 -2.037 -2.914 0.003 -0.001 0.006
H24 2.780 -2.985 -2.728 -0.002 -0.003 -0.005

O=CN(CCC(=O)O)Cc1ccccc1

atom x y z Fx Fy Fz
O1 2.589 1.270 2.617 0.019 -0.003 0.009
C2 1.482 1.492 2.169 -0.043 0.018 -0.018
N3 0.556 0.550 1.855 0.020 -0.006 0.009
C4 0.852 -0.848 2.119 -0.055 -0.011 0.000
C5 1.199 -1.659 0.877 0.020 -0.002 -0.012
C6 -0.015 -2.112 0.110 0.010 0.010 -0.004
O7 -1.113 -2.270 0.582 0.001 -0.004 -0.009
O8 0.269 -2.363 -1.178 -0.007 0.003 0.029
C9 -0.702 0.935 1.246 0.007 0.024 0.008
C10 -0.724 0.857 -0.266 -0.002 -0.013 0.013
C11 0.388 1.214 -1.025 -0.035 -0.012 -0.046
C12 0.343 1.161 -2.415 0.021 -0.005 -0.077
C13 -0.819 0.752 -3.059 -0.082 -0.103 -2.568
C14 -1.935 0.397 -2.308 -0.031 -0.008 -0.082
C15 -1.885 0.449 -0.919 0.039 0.008 -0.044
H16 1.116 2.512 1.975 0.010 -0.015 0.005
H17 1.698 -0.851 2.799 0.023 0.002 0.008
H18 -0.009 -1.300 2.613 0.017 0.011 -0.007
H19 1.720 -2.570 1.182 -0.004 0.004 -0.004
H20 1.871 -1.115 0.216 -0.004 -0.006 0.008
H21 -0.558 -2.641 -1.592 -0.004 -0.001 -0.010
H22 -0.915 1.962 1.554 -0.001 -0.007 -0.001
H23 -1.491 0.303 1.651 -0.006 -0.003 0.003
H24 1.302 1.522 -0.533 0.012 0.003 0.000
H25 1.215 1.433 -2.991 0.006 0.005 0.004
H26 -0.856 0.701 -4.246 0.086 0.117 2.784
H27 -2.841 0.074 -2.802 -0.005 -0.003 0.003
H28 -2.744 0.144 -0.337 -0.012 -0.002 0.001